Heats of reaction, calculated (isolated molecules, 298.15 K, ±0.02 eV):

reaction                                                                type                                           ΔH (eV)
C=Cc1ccc(F)o1 + Br (hydrogen bromide) = Fc1ccc(CCBr)o1                  addition of hydrogen bromide to the C=C bond   -0.582
C=Cc1ccc(F)o1 + Cl (hydrogen chloride) = CC(Cl)c1ccc(F)o1               addition of hydrogen chloride to the C=C bond  -0.519
COC(=O)OCSC + O (water) = CO (methanol) + CSCOC(=O)O                    hydrolysis of the C(=O)-O bond                 0.205
COC(=O)OCSC + ClCl (chlorine) = CSCOC(=O)OCCl + Cl (hydrogen chloride)  chlorination of a saturated carbon             -1.219
CSCN(C)N=O + ClCl (chlorine) = CSCN(CCl)N=O + Cl (hydrogen chloride)    chlorination of a saturated carbon             -1.181
CSCN(C)N=O + ClCl (chlorine) = CSC(Cl)N(C)N=O + Cl (hydrogen chloride)  chlorination of a saturated carbon             -1.176